**Computed enthalpies of homolysis of CC(=O)Oc1cc([N+](=O)[O-])ccc1[N+](=O)[O-] (isolated molecules, 298.15 K, ±0.03 eV)**

| bond | radicals formed | enthalpy of homolysis (eV) |
| --- | --- | --- |
| C-N | CC(=O)Oc1[c]ccc([N+](=O)[O-])c1 + O=[N+][O-] | 2.970 |
| C-N | CC(=O)Oc1c[c]ccc1[N+](=O)[O-] + O=[N+][O-] | 3.084 |
| C-O | C[C]=O + [O]c1cc([N+](=O)[O-])ccc1[N+](=O)[O-] | 3.547 |
| C-C | [CH3] + O=[C]Oc1cc([N+](=O)[O-])ccc1[N+](=O)[O-] | 4.260 |
| C-O | CC([O])=O + O=[N+]([O-])c1[c]cc([N+](=O)[O-])cc1 | 4.311 |
| C-H | [CH2]C(=O)Oc1cc([N+](=O)[O-])ccc1[N+](=O)[O-] + [H] | 4.320 |
| C-H | CC(=O)Oc1cc([N+](=O)[O-])c[c]c1[N+](=O)[O-] + [H] | 5.036 |
| C-H | CC(=O)Oc1cc([N+](=O)[O-])[c]cc1[N+](=O)[O-] + [H] | 5.073 |
| C-H | CC(=O)Oc1[c]c([N+](=O)[O-])ccc1[N+](=O)[O-] + [H] | 5.125 |